Geometry, computed (gas phase, Å, at the energy minimum)

40
C11H19BN4O3S2
C -3.95 -1.75 2.68
H 2.76 2.14 -2.00
H 1.18 2.59 0.11
H 1.68 -0.70 -2.66
H 1.65 1.34 2.25
C 0.14 1.11 -4.01
C -0.32 -1.28 -0.03
C -1.66 -1.35 0.69
C 0.59 -0.15 0.49
H 2.85 1.30 -3.54
N -4.68 -2.04 3.74
H -0.85 0.68 -3.88
S -3.70 -2.76 4.82
H 0.26 1.90 -2.03
H 1.87 -1.89 3.09
H 2.08 2.88 -3.44
N 0.68 2.29 0.94
H -0.81 1.33 -0.28
H 2.32 0.80 -0.46
O -2.69 -0.87 0.27
N -1.56 -1.99 1.90
H 0.20 -2.23 0.11
H -0.91 1.07 1.45
C 1.68 -0.07 -0.59
C -2.58 -2.15 2.82
H -4.37 -1.26 1.82
B 1.30 -0.49 1.88
C 1.05 -0.10 -2.00
S -0.55 -0.98 -1.81
H 0.03 2.07 -4.50
H -0.65 -2.32 2.19
O 1.84 0.47 2.66
C -0.21 1.16 0.62
H 0.71 0.46 -4.68
H 0.14 3.08 1.24
C 0.87 1.26 -2.68
H 2.32 -0.95 -0.49
N -2.31 -2.73 3.97
O 1.39 -1.80 2.27
C 2.22 1.93 -2.92
SMILES: CC(C)[C@H]1C[C@](CN)(B(O)O)[C@@H](C(=O)Nc2cnsn2)S1

37
C15H17N3OSi
H 5.16 -0.70 -1.72
H 4.26 -1.90 -0.78
H -2.55 -1.54 2.05
H -5.29 -0.02 -2.19
C -5.07 1.41 -0.58
O -2.77 -2.75 0.44
C 4.25 0.78 1.08
C -4.82 0.21 -1.24
C 0.68 -0.63 -1.01
H 4.34 -0.09 1.74
C -0.61 -1.04 -0.70
C 3.18 1.88 -1.56
C -3.10 1.04 2.37
C -3.43 -0.44 0.44
H -5.73 2.15 -1.00
H 3.78 1.58 1.64
H -1.27 -1.38 -1.48
C -2.46 -1.48 0.96
H 1.00 -0.64 -2.04
H 3.60 -1.29 -2.30
H 2.69 2.70 -1.04
H 2.59 1.66 -2.46
C -1.04 -1.04 0.63
C 4.16 -1.01 -1.40
C 1.12 -0.20 1.31
H 5.26 1.10 0.83
N -4.52 1.69 0.59
N -4.01 -0.71 -0.73
H -3.23 -2.59 -0.40
N -2.60 1.21 3.40
H 1.77 0.12 2.11
Si 3.30 0.37 -0.47
H -0.51 -0.61 2.66
C -3.70 0.76 1.09
C 1.57 -0.20 -0.01
C -0.17 -0.62 1.63
H 4.16 2.21 -1.88
SMILES: C[Si](C)(C)c1ccc([C@H](O)c2nccnc2C#N)cc1

24
C10H7N3O4
H -0.33 5.88 -2.12
C 0.07 -0.60 0.35
H 0.72 -0.09 2.34
O -0.03 -5.48 0.84
H -0.45 -3.77 -0.77
N 0.22 2.98 0.18
O 0.33 1.74 0.78
C 0.19 -3.22 1.20
C -0.33 1.36 -1.30
C -0.26 -1.64 -0.53
C -0.17 2.74 -1.04
C -0.41 3.85 -2.01
H -0.56 -1.41 -1.54
C -0.20 -2.95 -0.11
H 0.11 5.21 -0.57
C 0.52 -2.21 2.09
H 0.82 -2.46 3.09
C 0.46 -0.89 1.66
O -0.78 3.62 -3.14
N 0.26 -4.61 1.65
N -0.18 5.09 -1.52
O 0.60 -4.82 2.80
C 0.01 0.78 -0.11
H -0.63 0.90 -2.22
SMILES: NC(=O)c1cc(-c2ccc([N+](=O)[O-])cc2)on1

22
C7H5ClN6O2S
N 1.82 -0.21 -0.06
H -1.81 -3.84 -2.73
C 1.16 3.24 1.85
C -2.28 -3.10 -2.08
H -3.00 -2.51 -2.65
C 2.51 2.71 1.69
C 0.31 1.46 0.77
C -0.46 -0.33 -0.31
N 0.77 -0.85 -0.52
C 1.61 0.95 0.60
Cl 0.98 4.74 2.67
N -1.25 -2.20 -1.61
H -0.27 -2.46 -1.62
N 0.10 2.64 1.42
H -3.42 -3.14 -0.55
N 2.71 1.59 1.07
S 3.84 3.63 2.34
O -2.77 -0.87 -0.60
O -2.91 -3.79 -1.05
C -1.61 -1.15 -0.85
N -0.76 0.79 0.31
H 4.74 2.72 1.92
SMILES: O=C(NCO)c1nnc2nc(S)c(Cl)nc2n1